**Calculated reaction enthalpies from bond strengths (isolated molecules, 298.15 K, bond dissociation enthalpies in kJ/mol, machine-learned potential, ±2 kJ/mol)**

Cc1ccnc(O)c1F + F (hydrogen fluoride) → FF (fluorine) + Cc1ccnc(O)c1
Broken: F-C in Cc1ccnc(O)c1F 522, F-H in F (hydrogen fluoride) 570
Formed: F-F in FF (fluorine) 160, C-H in Cc1ccnc(O)c1 480
ΔH = 1092 - 640 = 452 kJ/mol

CN(C)c1ccncc1 + N (ammonia) → CN (methylamine) + CNc1ccncc1
Broken: C-N in CN(C)c1ccncc1 312, N-H in N (ammonia) 449
Formed: C-N in CN (methylamine) 352, N-H in CNc1ccncc1 389
ΔH = 761 - 741 = 20 kJ/mol

CSC(C)CC(C)(C)C + CCl (chloromethane) → CC (ethane) + CSC(Cl)CC(C)(C)C
Broken: C-C in CSC(C)CC(C)(C)C 332, C-Cl in CCl (chloromethane) 350
Formed: C-C in CC (ethane) 377, C-Cl in CSC(Cl)CC(C)(C)C 315
ΔH = 682 - 692 = -10 kJ/mol

OCCC1CCCC1F + N (ammonia) → NC1CCCC1F + CCO (ethanol)
Broken: C-C in OCCC1CCCC1F 365, N-H in N (ammonia) 449
Formed: C-N in NC1CCCC1F 353, C-H in CCO (ethanol) 426
ΔH = 814 - 779 = 35 kJ/mol